## Reaction enthalpies from bond strengths, calculated (gas phase, 298.15 K, bond dissociation enthalpies in kcal/mol, ±0.6 kcal/mol)

NCN + water (O) → hydroxylamine (NO) + methylamine (CN); broken N-C in NCN 81.9, O-H in water (O) 118.6; formed N-O in hydroxylamine (NO) 63.6, C-H in methylamine (CN) 92.7; ΔH 200.5 - 156.3 = 44.2 kcal/mol

CN(C)c1cccc(C(=O)OCS)c1 + methane (C) → COCS + CN(C)c1cccc(C=O)c1; broken O-C in CN(C)c1cccc(C(=O)OCS)c1 99.6, C-H in methane (C) 104.7; formed O-C in COCS 83.9, C-H in CN(C)c1cccc(C=O)c1 91.1; ΔH 204.3 - 175.0 = 29.3 kcal/mol

CC(=O)CNC(=O)OCS(C)(=O)=O + chlorine (ClCl) → CS(=O)(=O)COC(=O)NCCl + acetyl chloride (CC(=O)Cl); broken C-C in CC(=O)CNC(=O)OCS(C)(=O)=O 79.1, Cl-Cl in chlorine (ClCl) 57.8; formed C-Cl in CS(=O)(=O)COC(=O)NCCl 78.9, C-Cl in acetyl chloride (CC(=O)Cl) 84.2; ΔH 136.9 - 163.1 = -26.2 kcal/mol

CC(CC=O)c1ccc(Cl)cc1 + water (O) → O=CCO + CCc1ccc(Cl)cc1; broken C-C in CC(CC=O)c1ccc(Cl)cc1 69.2, O-H in water (O) 118.6; formed C-O in O=CCO 88.3, C-H in CCc1ccc(Cl)cc1 87.2; ΔH 187.8 - 175.5 = 12.3 kcal/mol

C#CCC(=O)CC#N + water (O) → N#CCC(=O)CO + acetylene (C#C); broken C-C in C#CCC(=O)CC#N 116.9, O-H in water (O) 118.6; formed C-O in N#CCC(=O)CO 88.3, C-H in acetylene (C#C) 133.2; ΔH 235.5 - 221.5 = 14.0 kcal/mol